Bond lengths and angles (calculated, isolated molecules, atoms numbered as in the SMILES, hydrogens last):

Cc1ccncc1[C@@H](CC[C@H]1CCC[C@@H](P(C)C)[C@@H](S)C1)[N+](=O)[O-]

| bond | length (Å) |
| --- | --- |
| C1-C2 | 1.501 |
| C2:C3 | 1.392 |
| C3:C4 | 1.390 |
| C4:N5 | 1.334 |
| N5:C6 | 1.333 |
| C6:C7 | 1.393 |
| C7-C8 | 1.505 |
| C8-C9 | 1.526 |
| C9-C10 | 1.534 |
| C10-C11 | 1.534 |
| C11-C12 | 1.531 |
| C12-C13 | 1.525 |
| C13-C14 | 1.530 |
| C14-C15 | 1.532 |
| C15-P16 | 1.865 |
| P16-C17 | 1.839 |
| P16-C18 | 1.838 |
| C15-C19 | 1.536 |
| C19-S20 | 1.828 |
| C19-C21 | 1.534 |
| C8-N22 | 1.520 |
| N22=O23 | 1.220 |
| N22-O24 | 1.219 |
| C7:C2 | 1.402 |
| C21-C11 | 1.534 |
| C1-H25 | 1.089 |
| C1-H26 | 1.087 |
| C1-H27 | 1.091 |
| C3-H28 | 1.082 |
| C4-H29 | 1.083 |
| C6-H30 | 1.085 |
| C8-H31 | 1.091 |
| C9-H32 | 1.089 |
| C9-H33 | 1.089 |
| C10-H34 | 1.094 |
| C10-H35 | 1.093 |
| C11-H36 | 1.091 |
| C12-H37 | 1.093 |
| C12-H38 | 1.095 |
| C13-H39 | 1.096 |
| C13-H40 | 1.092 |
| C14-H41 | 1.094 |
| C14-H42 | 1.091 |
| C15-H43 | 1.098 |
| C17-H44 | 1.092 |
| C17-H45 | 1.090 |
| C17-H46 | 1.090 |
| C18-H47 | 1.090 |
| C18-H48 | 1.090 |
| C18-H49 | 1.088 |
| C19-H50 | 1.090 |
| S20-H51 | 1.340 |
| C21-H52 | 1.095 |
| C21-H53 | 1.091 |

| angle | value (degrees) |
| --- | --- |
| C1-C2-C3 | 120.0 |
| C1-C2-C7 | 123.3 |
| C3-C2-C7 | 116.7 |
| C2-C3-C4 | 120.4 |
| C3-C4-N5 | 123.3 |
| C4-N5-C6 | 116.3 |
| N5-C6-C7 | 125.0 |
| C6-C7-C8 | 117.2 |
| C6-C7-C2 | 118.3 |
| C8-C7-C2 | 124.2 |
| C7-C8-C9 | 115.4 |
| C7-C8-N22 | 110.0 |
| C9-C8-N22 | 111.2 |
| C8-C9-C10 | 111.8 |

FC(F)(F)c1cccnc1CNc1ccc2[nH]cnc2n1

| bond | length (Å) |
| --- | --- |
| F1-C2 | 1.337 |
| C2-F3 | 1.339 |
| C2-F4 | 1.336 |
| C2-C5 | 1.504 |
| C5:C6 | 1.385 |
| C6:C7 | 1.388 |
| C7:C8 | 1.384 |
| C8:N9 | 1.336 |
| N9:C10 | 1.333 |
| C10-C11 | 1.509 |
| C11-N12 | 1.440 |
| N12-C13 | 1.375 |
| C13:C14 | 1.423 |
| C14:C15 | 1.376 |
| C15:C16 | 1.394 |
| C16:N17 | 1.379 |
| N17:C18 | 1.366 |
| C18:N19 | 1.308 |
| N19:C20 | 1.381 |
| C20:N21 | 1.341 |
| C10:C5 | 1.404 |
| N21:C13 | 1.326 |
| C20:C16 | 1.399 |
| C6-H22 | 1.079 |
| C7-H23 | 1.079 |
| C8-H24 | 1.082 |
| C11-H25 | 1.096 |
| C11-H26 | 1.089 |
| N12-H27 | 1.008 |
| C14-H28 | 1.081 |
| C15-H29 | 1.081 |
| N17-H30 | 1.002 |
| C18-H31 | 1.077 |

| angle | value (degrees) |
| --- | --- |
| F1-C2-F3 | 106.9 |
| F1-C2-F4 | 107.1 |
| F1-C2-C5 | 111.6 |
| F3-C2-F4 | 107.2 |
| F3-C2-C5 | 111.8 |
| F4-C2-C5 | 112.0 |
| C2-C5-C6 | 119.5 |
| C2-C5-C10 | 121.2 |
| C6-C5-C10 | 119.3 |
| C5-C6-C7 | 119.0 |
| C6-C7-C8 | 118.0 |
| C7-C8-N9 | 123.4 |
| C8-N9-C10 | 119.1 |
| N9-C10-C11 | 116.5 |

C#CCNS(=O)(=O)c1cccc(C=C)c1

| bond | length (Å) |
| --- | --- |
| C1#C2 | 1.205 |
| C2-C3 | 1.467 |
| C3-N4 | 1.460 |
| N4-S5 | 1.639 |
| S5=O6 | 1.425 |
| S5=O7 | 1.426 |
| S5-C8 | 1.763 |
| C8:C9 | 1.390 |
| C9:C10 | 1.390 |
| C10:C11 | 1.388 |
| C11:C12 | 1.399 |
| C12-C13 | 1.469 |
| C13=C14 | 1.336 |
| C12:C15 | 1.396 |
| C15:C8 | 1.389 |
| C1-H16 | 1.062 |
| C3-H17 | 1.089 |
| C3-H18 | 1.089 |
| N4-H19 | 1.011 |
| C9-H20 | 1.080 |
| C10-H21 | 1.081 |
| C11-H22 | 1.081 |
| C13-H23 | 1.084 |
| C14-H24 | 1.081 |
| C14-H25 | 1.079 |
| C15-H26 | 1.081 |

| angle | value (degrees) |
| --- | --- |
| C1-C2-C3 | 178.4 |
| C2-C3-N4 | 114.1 |
| C3-N4-S5 | 119.7 |
| N4-S5-O6 | 105.0 |
| N4-S5-O7 | 106.3 |
| N4-S5-C8 | 106.6 |
| O6-S5-O7 | 122.6 |
| O6-S5-C8 | 108.1 |
| O7-S5-C8 | 107.3 |
| S5-C8-C9 | 119.2 |
| S5-C8-C15 | 119.3 |
| C9-C8-C15 | 121.4 |
| C8-C9-C10 | 118.6 |
| C9-C10-C11 | 120.4 |

C=C[C@@H](CN)O/C=C\c1ccc([N+](=O)[O-])cc1

| bond | length (Å) |
| --- | --- |
| C1=C2 | 1.331 |
| C2-C3 | 1.498 |
| C3-C4 | 1.516 |
| C4-N5 | 1.456 |
| C3-O6 | 1.430 |
| O6-C7 | 1.351 |
| C7=C8 | 1.341 |
| C8-C9 | 1.458 |
| C9:C10 | 1.404 |
| C10:C11 | 1.384 |
| C11:C12 | 1.387 |
| C12-N13 | 1.464 |
| N13=O14 | 1.223 |
| N13-O15 | 1.223 |
| C12:C16 | 1.386 |
| C16:C17 | 1.386 |
| C17:C9 | 1.404 |
| C1-H18 | 1.081 |
| C1-H19 | 1.080 |
| C2-H20 | 1.084 |
| C3-H21 | 1.095 |
| C4-H22 | 1.096 |
| C4-H23 | 1.090 |
| N5-H24 | 1.010 |
| N5-H25 | 1.012 |
| C7-H26 | 1.084 |
| C8-H27 | 1.081 |
| C10-H28 | 1.082 |
| C11-H29 | 1.078 |
| C16-H30 | 1.078 |
| C17-H31 | 1.077 |

| angle | value (degrees) |
| --- | --- |
| C1-C2-C3 | 124.8 |
| C2-C3-C4 | 112.1 |
| C2-C3-O6 | 111.7 |
| C4-C3-O6 | 105.9 |
| C3-C4-N5 | 109.6 |
| C3-O6-C7 | 115.4 |
| O6-C7-C8 | 123.9 |
| C7-C8-C9 | 128.9 |
| C8-C9-C10 | 117.9 |
| C8-C9-C17 | 123.9 |
| C10-C9-C17 | 118.2 |
| C9-C10-C11 | 121.6 |
| C10-C11-C12 | 118.4 |
| C11-C12-N13 | 119.0 |

O/N=C/[C@@H]1CCCCC[C@@H]2CC[C@@]21OCC1CCCC1

| bond | length (Å) |
| --- | --- |
| O1-N2 | 1.406 |
| N2=C3 | 1.274 |
| C3-C4 | 1.496 |
| C4-C5 | 1.548 |
| C5-C6 | 1.537 |
| C6-C7 | 1.530 |
| C7-C8 | 1.525 |
| C8-C9 | 1.539 |
| C9-C10 | 1.513 |
| C10-C11 | 1.544 |
| C11-C12 | 1.545 |
| C12-C13 | 1.549 |
| C13-O14 | 1.418 |
| O14-C15 | 1.414 |
| C15-C16 | 1.517 |
| C16-C17 | 1.546 |
| C17-C18 | 1.530 |
| C18-C19 | 1.527 |
| C19-C20 | 1.529 |
| C13-C4 | 1.545 |
| C20-C16 | 1.548 |
| C13-C10 | 1.557 |
| O1-H21 | 0.959 |
| C3-H22 | 1.087 |
| C4-H23 | 1.093 |
| C5-H24 | 1.091 |
| C5-H25 | 1.091 |
| C6-H26 | 1.091 |
| C6-H27 | 1.091 |
| C7-H28 | 1.093 |
| C7-H29 | 1.093 |
| C8-H30 | 1.091 |
| C8-H31 | 1.092 |
| C9-H32 | 1.091 |
| C9-H33 | 1.092 |
| C10-H34 | 1.093 |
| C11-H35 | 1.087 |
| C11-H36 | 1.089 |
| C12-H37 | 1.088 |
| C12-H38 | 1.088 |
| C15-H39 | 1.097 |
| C15-H40 | 1.094 |
| C16-H41 | 1.092 |
| C17-H42 | 1.089 |
| C17-H43 | 1.091 |
| C18-H44 | 1.089 |
| C18-H45 | 1.093 |
| C19-H46 | 1.092 |
| C19-H47 | 1.089 |
| C20-H48 | 1.091 |
| C20-H49 | 1.090 |

| angle | value (degrees) |
| --- | --- |
| O1-N2-C3 | 110.5 |
| N2-C3-C4 | 118.8 |
| C3-C4-C5 | 111.5 |
| C3-C4-C13 | 113.9 |
| C5-C4-C13 | 117.0 |
| C4-C5-C6 | 119.1 |
| C5-C6-C7 | 116.1 |
| C6-C7-C8 | 114.9 |
| C7-C8-C9 | 114.1 |
| C8-C9-C10 | 110.5 |
| C9-C10-C11 | 122.7 |
| C9-C10-C13 | 121.1 |
| C11-C10-C13 | 88.5 |
| C10-C11-C12 | 88.6 |

O/N=C/[C@@H]1CCCCC[C@@H]2CC[C@]21OCC1CCCC1

| bond | length (Å) |
| --- | --- |
| O1-N2 | 1.408 |
| N2=C3 | 1.272 |
| C3-C4 | 1.503 |
| C4-C5 | 1.525 |
| C5-C6 | 1.531 |
| C6-C7 | 1.541 |
| C7-C8 | 1.529 |
| C8-C9 | 1.523 |
| C9-C10 | 1.514 |
| C10-C11 | 1.543 |
| C11-C12 | 1.537 |
| C12-C13 | 1.554 |
| C13-O14 | 1.415 |
| O14-C15 | 1.418 |
| C15-C16 | 1.512 |
| C16-C17 | 1.543 |
| C17-C18 | 1.528 |
| C18-C19 | 1.526 |
| C19-C20 | 1.532 |
| C13-C4 | 1.535 |
| C20-C16 | 1.547 |
| C13-C10 | 1.564 |
| O1-H21 | 0.959 |
| C3-H22 | 1.089 |
| C4-H23 | 1.099 |
| C5-H24 | 1.092 |
| C5-H25 | 1.090 |
| C6-H26 | 1.094 |
| C6-H27 | 1.091 |
| C7-H28 | 1.091 |
| C7-H29 | 1.092 |
| C8-H30 | 1.092 |
| C8-H31 | 1.095 |
| C9-H32 | 1.094 |
| C9-H33 | 1.092 |
| C10-H34 | 1.093 |
| C11-H35 | 1.088 |
| C11-H36 | 1.089 |
| C12-H37 | 1.088 |
| C12-H38 | 1.090 |
| C15-H39 | 1.094 |
| C15-H40 | 1.097 |
| C16-H41 | 1.091 |
| C17-H42 | 1.094 |
| C17-H43 | 1.089 |
| C18-H44 | 1.089 |
| C18-H45 | 1.093 |
| C19-H46 | 1.093 |
| C19-H47 | 1.089 |
| C20-H48 | 1.090 |
| C20-H49 | 1.090 |

| angle | value (degrees) |
| --- | --- |
| O1-N2-C3 | 110.3 |
| N2-C3-C4 | 121.6 |
| C3-C4-C5 | 112.4 |
| C3-C4-C13 | 110.2 |
| C5-C4-C13 | 115.5 |
| C4-C5-C6 | 115.7 |
| C5-C6-C7 | 116.7 |
| C6-C7-C8 | 115.7 |
| C7-C8-C9 | 115.3 |
| C8-C9-C10 | 116.7 |
| C9-C10-C11 | 115.9 |
| C9-C10-C13 | 120.9 |
| C11-C10-C13 | 88.4 |
| C10-C11-C12 | 89.1 |